Calculated electron affinities of radicals (gas phase, 298.15 K, ±0.5 kcal/mol)

radical,anion,electron affinity (kcal/mol)
[NH]c1nccc(S)n1,[NH-]c1nccc(S)n1,61.4
Nc1nccc([S])n1,Nc1nccc([S-])n1,68.3
[NH]CCC=NCC=O,[NH-]CCC=NCC=O,29.8
NCCC=N[CH]C=O,NCCC=N[CH-]C=O,47.7
COCC(C)[CH]C#N,COCC(C)[CH-]C#N,35.1
O=C[CH]NCO,O=C[CH-]NCO,40.9
O=CC[N]CO,O=CC[N-]CO,41.1
[O]CNCC=O,O=CCNC[O-],54.4
CN1CCC([O])CC1,CN1CCC([O-])CC1,46.6